# Reaction enthalpies from bond strengths, calculated (isolated molecules, 298.15 K, bond dissociation enthalpies in kcal/mol, ±0.5 kcal/mol)

CC(CCF)C(=O)O + hydrogen chloride, Cl → O=C(O)C(Cl)CCF + methane, C
Broken: C-C in CC(CCF)C(=O)O 83.8, Cl-H in hydrogen chloride, Cl 103.0
Formed: C-Cl in O=C(O)C(Cl)CCF 75.0, C-H in methane, C 104.7
ΔH = 186.8 - 179.7 = 7.1 kcal/mol